Vibrations (computed, isolated molecules, harmonic)

CN(C)C1CCOCC1, C7H15NO

Frequencies (harmonic, cm-1): 60, 118, 204, 234, 237, 295, 311, 373, 396, 436, 478, 480, 499, 601, 828, 828, 883, 920, 938, 1009, 1021, 1049, 1066, 1100, 1111, 1138, 1144, 1173, 1194, 1199, 1259, 1285, 1286, 1298, 1317, 1343, 1353, 1382, 1399, 1404, 1429, 1441, 1472, 1478, 1494, 1499, 1502, 1507, 1511, 1514, 1525, 2868, 2929, 2936, 2972, 2976, 3044, 3046, 3091, 3094, 3101, 3104, 3108, 3110, 3142, 3144
Zero-point energy: 138.2 kcal/mol
Entropy at 298.15 K (vibrations below 60 cm^-1 counted as 60): 389.0 J/(mol K)
Rotational constants (GHz): 3.187, 1.099, 0.867

COC1CCOCC1, C6H12O2

Frequencies (harmonic, cm-1): 75, 134, 211, 230, 263, 355, 388, 453, 484, 494, 604, 828, 839, 888, 931, 980, 1003, 1034, 1066, 1132, 1153, 1162, 1182, 1189, 1201, 1240, 1269, 1288, 1318, 1338, 1356, 1382, 1401, 1411, 1425, 1478, 1480, 1496, 1502, 1504, 1515, 1519, 2950, 2974, 2978, 2999, 3044, 3053, 3061, 3098, 3106, 3112, 3115, 3139
Zero-point energy: 112.7 kcal/mol
Entropy at 298.15 K (vibrations below 60 cm^-1 counted as 60): 365.0 J/(mol K)
Rotational constants (GHz): 4.319, 1.381, 1.126

CS(=O)(=O)C1CCOCC1, C6H12O3S

Frequencies (harmonic, cm-1): 42, 124, 175, 192, 229, 247, 279, 325, 376, 392, 454, 480, 509, 526, 613, 733, 774, 821, 844, 900, 913, 967, 973, 1028, 1039, 1060, 1103, 1111, 1153, 1177, 1224, 1248, 1258, 1329, 1336, 1343, 1352, 1363, 1369, 1392, 1403, 1435, 1460, 1464, 1477, 1487, 1507, 1520, 3026, 3042, 3046, 3051, 3061, 3065, 3092, 3109, 3116, 3118, 3167, 3180
Zero-point energy: 116.6 kcal/mol
Entropy at 298.15 K (vibrations below 60 cm^-1 counted as 60): 405.1 J/(mol K)
Rotational constants (GHz): 2.148, 0.913, 0.821